Calculated positions (Å), a relaxed molecule. Atoms in the order of the SMILES, hydrogens last

## O=C(CS)C(=O)CC1CCC1

O1: at (0.252, 0.896, 2.280)
C2: at (0.732, -0.180, 2.010)
C3: at (2.103, -0.614, 2.455)
S4: at (3.215, -0.653, 1.016)
C5: at (-0.063, -1.202, 1.178)
O6: at (0.315, -2.354, 1.164)
C7: at (-1.249, -0.697, 0.414)
C8: at (-0.791, -0.158, -0.939)
C9: at (-1.844, 0.507, -1.850)
C10: at (-0.747, 1.494, -2.307)
C11: at (0.024, 1.155, -1.013)
H12: at (2.499, 0.125, 3.144)
H13: at (2.080, -1.595, 2.920)
H14: at (2.765, -1.814, 0.529)
H15: at (-1.738, 0.100, 0.973)
H16: at (-1.937, -1.530, 0.273)
H17: at (-0.273, -0.946, -1.489)
H18: at (-2.335, -0.112, -2.598)
H19: at (-2.599, 1.016, -1.249)
H20: at (-1.032, 2.529, -2.472)
H21: at (-0.225, 1.122, -3.187)
H22: at (-0.260, 1.825, -0.200)
H23: at (1.109, 1.083, -1.053)

Bonds of each atom but hydrogen, with their lengths:
O1: C2 1.209
C2: O1 1.209, C3 1.505, C5 1.539
C3: C2 1.505, S4 1.819, H12 1.085, H13 1.086
S4: C3 1.819, H14 1.337
C5: C2 1.539, O6 1.213, C7 1.498
O6: C5 1.213
C7: C5 1.498, C8 1.527, H15 1.089, H16 1.090
C8: C7 1.527, C9 1.543, C11 1.547, H17 1.092
C9: C8 1.543, C10 1.545, H18 1.088, H19 1.091
C10: C9 1.545, C11 1.544, H20 1.086, H21 1.089
C11: C8 1.547, C10 1.544, H22 1.091, H23 1.088

Angles: O1–C2–C3 124°, O1–C2–C5 120°, C3–C2–C5 116°, C2–C3–S4 109°, C2–C5–O6 118°, C2–C5–C7 117°, O6–C5–C7 124°, C5–C7–C8 109°, C7–C8–C9 118°, C7–C8–C11 120°, C9–C8–C11 88°, C8–C9–C10 88°, C9–C10–C11 88°, C8–C11–C10 88°